Relaxed molecules, computed positions (Å). Atoms in the order of the SMILES, hydrogens last

**OCc1cccs1**

| atom | x (Å) | y (Å) | z (Å) |
| --- | --- | --- | --- |
| O1 | -1.297 | -1.709 | 1.606 |
| C2 | 0.009 | -1.199 | 1.386 |
| C3 | 0.048 | -0.101 | 0.374 |
| C4 | 0.731 | -0.083 | -0.811 |
| C5 | 0.541 | 1.120 | -1.545 |
| C6 | -0.288 | 1.990 | -0.899 |
| S7 | -0.837 | 1.358 | 0.593 |
| H8 | -1.675 | -1.924 | 0.750 |
| H9 | 0.693 | -1.987 | 1.057 |
| H10 | 0.347 | -0.847 | 2.359 |
| H11 | 1.350 | -0.906 | -1.139 |
| H12 | 0.993 | 1.325 | -2.503 |
| H13 | -0.614 | 2.963 | -1.227 |

**C=CC/C=C/C=C\C(F)F**

| atom | x (Å) | y (Å) | z (Å) |
| --- | --- | --- | --- |
| C1 | -1.427 | -0.765 | -2.835 |
| C2 | -0.261 | -0.985 | -2.232 |
| C3 | -0.031 | -2.048 | -1.205 |
| C4 | 0.344 | -1.526 | 0.152 |
| C5 | 0.279 | -0.244 | 0.536 |
| C6 | 0.659 | 0.174 | 1.875 |
| C7 | 0.647 | 1.420 | 2.368 |
| C8 | 0.234 | 2.630 | 1.614 |
| F9 | 1.273 | 3.513 | 1.547 |
| F10 | -0.768 | 3.270 | 2.279 |
| H11 | -1.539 | 0.013 | -3.577 |
| H12 | -2.299 | -1.363 | -2.605 |
| H13 | 0.593 | -0.365 | -2.482 |
| H14 | -0.924 | -2.673 | -1.114 |
| H15 | 0.768 | -2.714 | -1.544 |
| H16 | 0.687 | -2.264 | 0.870 |
| H17 | -0.071 | 0.497 | -0.171 |
| H18 | 0.985 | -0.622 | 2.536 |
| H19 | 0.956 | 1.609 | 3.387 |
| H20 | -0.107 | 2.444 | 0.600 |